Proton affinities (computed, isolated molecules, 298.15 K, from a machine-learned potential, ±0.02 eV)

**CC(=O)NC1=NOCC1**

ion formed	atom	proton affinity (eV)
CC(=O)NC1=[NH+]OCC1	N	9.532
CC(=[OH+])NC1=NOCC1	O	9.258
CC(=O)NC1=N[OH+]CC1	O	8.378

**CSC=CP**

ion formed	atom	proton affinity (eV)
CSC=C[PH3+]	P	9.110
C[SH+]C=CP	S	8.567

**CCC(N)CC(=O)OC**

ion formed	atom	proton affinity (eV)
CCC([NH3+])CC(=O)OC	N	9.934

**CCCOC(=O)CCl**

ion formed	atom	proton affinity (eV)
CCCOC(=[OH+])CCl	O	8.607
CCC[OH+]C(=O)CCl	O	7.809